Computed conformers (isolated molecules, atoms numbered as in the SMILES, hydrogens last, machine-learned potential, ±0.4 kJ/mol):

**O=C(NC1CCC1)[C@@H]1NCN[C@@H]2CCCCC[C@H]21**

conformer  shape                                                                                                                   energy above the lowest (kJ/mol)
1          O1-C2-N3-C4 -3°; C2-N3-C4-C5 -102°; O1-C2-C8-N9 61°; C2 on C8 equatorial; C13 on C12 equatorial; C17 on C18 equatorial  0.00
2          O1-C2-N3-C4 0°; C2-N3-C4-C5 -54°; O1-C2-C8-N9 61°; C2 on C8 equatorial; C13 on C12 equatorial; C17 on C18 equatorial    2.51
3          O1-C2-N3-C4 -5°; C2-N3-C4-C5 154°; O1-C2-C8-N9 128°; C2 on C8 equatorial; C13 on C12 equatorial; C17 on C18 equatorial  2.90
4          O1-C2-N3-C4 -7°; C2-N3-C4-C5 163°; O1-C2-C8-N9 72°; C2 on C8 equatorial; C13 on C12 equatorial; C17 on C18 equatorial   5.41
5          O1-C2-N3-C4 -3°; C2-N3-C4-C5 77°; O1-C2-C8-N9 127°; C2 on C8 equatorial; C13 on C12 equatorial; C17 on C18 equatorial   5.89

**O=C(NC1CCC1)N1CCCCC1**

conformer  shape                                                   energy above the lowest (kJ/mol)
1          O1-C2-N3-C4 -9°; C2-N3-C4-C5 -176°; O1-C2-N8-C9 -9°     0.00
2          O1-C2-N3-C4 -10°; C2-N3-C4-C5 -175°; O1-C2-N8-C9 -153°  1.55
3          O1-C2-N3-C4 138°; C2-N3-C4-C5 138°; O1-C2-N8-C9 140°    6.37
4          O1-C2-N3-C4 9°; C2-N3-C4-C5 87°; O1-C2-N8-C9 173°       14.37
5          O1-C2-N3-C4 12°; C2-N3-C4-C5 -170°; O1-C2-N8-C9 169°    14.96